Bond lengths and angles (calculated, isolated molecules, atoms numbered as in the SMILES, hydrogens last):

CN(C)[C@H]1C[C@H](C(=O)O)C(=O)O1:

| bond | length (Å) |
| --- | --- |
| C1-N2 | 1.457 |
| N2-C3 | 1.454 |
| N2-C4 | 1.413 |
| C4-C5 | 1.531 |
| C5-C6 | 1.518 |
| C6-C7 | 1.525 |
| C7=O8 | 1.199 |
| C7-O9 | 1.333 |
| C6-C10 | 1.516 |
| C10=O11 | 1.208 |
| C10-O12 | 1.327 |
| O12-C4 | 1.490 |

| angle | value (degrees) |
| --- | --- |
| C1-N2-C3 | 111.3 |
| C1-N2-C4 | 112.6 |
| C3-N2-C4 | 115.3 |
| N2-C4-C5 | 115.5 |
| N2-C4-O12 | 111.9 |
| C5-C4-O12 | 104.4 |
| C4-C5-C6 | 104.7 |
| C5-C6-C7 | 115.0 |
| C5-C6-C10 | 104.2 |
| C7-C6-C10 | 113.5 |
| C6-C7-O8 | 121.9 |
| C6-C7-O9 | 115.4 |
| O8-C7-O9 | 122.7 |
| C6-C10-O11 | 125.6 |

Nc1cnc(Cl)cn1:

| bond | length (Å) |
| --- | --- |
| N1-C2 | 1.376 |
| C2:C3 | 1.404 |
| C3:N4 | 1.325 |
| N4:C5 | 1.324 |
| C5-Cl6 | 1.728 |
| C5:C7 | 1.387 |
| C7:N8 | 1.332 |
| N8:C2 | 1.331 |

| angle | value (degrees) |
| --- | --- |
| N1-C2-C3 | 121.5 |
| N1-C2-N8 | 117.5 |
| C3-C2-N8 | 121.0 |
| C2-C3-N4 | 121.8 |
| C3-N4-C5 | 116.5 |
| N4-C5-Cl6 | 117.9 |
| N4-C5-C7 | 122.4 |
| Cl6-C5-C7 | 119.7 |
| C5-C7-N8 | 121.3 |
| C7-N8-C2 | 117.0 |

NNc1nc(C(F)F)cs1:

| bond | length (Å) |
| --- | --- |
| N1-N2 | 1.412 |
| N2-C3 | 1.373 |
| C3:N4 | 1.299 |
| N4:C5 | 1.378 |
| C5-C6 | 1.491 |
| C6-F7 | 1.356 |
| C6-F8 | 1.359 |
| C5:C9 | 1.354 |
| C9:S10 | 1.724 |
| S10:C3 | 1.742 |

| angle | value (degrees) |
| --- | --- |
| N1-N2-C3 | 117.8 |
| N2-C3-N4 | 123.7 |
| N2-C3-S10 | 120.9 |
| N4-C3-S10 | 115.4 |
| C3-N4-C5 | 109.5 |
| N4-C5-C6 | 117.6 |
| N4-C5-C9 | 116.9 |
| C6-C5-C9 | 125.5 |
| C5-C6-F7 | 110.1 |
| C5-C6-F8 | 110.3 |
| F7-C6-F8 | 107.1 |
| C5-C9-S10 | 109.4 |
| C9-S10-C3 | 88.8 |